## Enthalpies of homolysis, computed (isolated molecules, 298.15 K, some bonds left out, ±0.02 eV)

### Cc1noc(S)n1

bond: radicals formed, enthalpy of homolysis (eV)
C-C: [CH3] + Sc1n[c]no1, 4.929
C-H: [CH2]c1noc(S)n1 + [H], 4.089
C-S: Cc1n[c]on1 + [SH], 4.084
S-H: Cc1noc([S])n1 + [H], 3.732

### CC(C)C=NOC(=O)CC(N)=O

N-H: CC(C)C=NOC(=O)CC([NH])=O + [H], 4.975
C-H: [CH2]C(C)C=NOC(=O)CC(N)=O + [H], 4.430
C-N: CC(C)C=NOC(=O)C[C]=O + [NH2], 4.400
C-C: C[CH]C + [CH]=NOC(=O)CC(N)=O, 4.184
C-H: CC(C)C=NOC(=O)[CH]C(N)=O + [H], 4.031
C-C: CC(C)C=NO[C]=O + [CH2]C(N)=O, 3.839
C-C: [CH2]C(=O)ON=CC(C)C + N[C]=O, 3.667
C-H: C[C](C)C=NOC(=O)CC(N)=O + [H], 3.586
C-C: [CH3] + C[CH]C=NOC(=O)CC(N)=O, 3.262
C-O: CC(C)C=N[O] + NC(=O)C[C]=O, 3.242
N-O: CC(C)C=[N] + NC(=O)CC([O])=O, 2.311